**Heats of reaction (calculated, gas phase, 298.15 K, ±3 kJ/mol)**

| reaction | type | heat of reaction (kJ/mol) |
| --- | --- | --- |
| CC(=O)OCSC(N)Cl + Cl (hydrogen chloride) ⇌ CC(=O)OCSCN + ClCl (chlorine) | reverse of the chlorination of a saturated carbon | 128.0 |
| CC(=O)OCS(=O)CN + O (water) ⇌ CC(=O)OCSCN + OO (hydrogen peroxide) | reverse of the oxidation of the sulfur atom with hydrogen peroxide | 197.6 |
| CC(=O)OCSC(Cl)S(C)(=O)=O + Cl (hydrogen chloride) ⇌ CC(=O)OCSCS(C)(=O)=O + ClCl (chlorine) | reverse of the chlorination of a saturated carbon | 97.3 |
| CC(=O)OCS(=O)CS(C)(=O)=O + O (water) ⇌ CC(=O)OCSCS(C)(=O)=O + OO (hydrogen peroxide) | reverse of the oxidation of the sulfur atom with hydrogen peroxide | 195.1 |